Enthalpies of homolysis of CC(CO)OO, calculated (isolated molecules, 298.15 K, some bonds left out, ±0.4 kcal/mol):

{"bond": "O-H", "radicals_formed": "CC(C[O])OO + [H]", "enthalpy_of_homolysis_kcal_per_mol": 105.8}
{"bond": "C-H", "radicals_formed": "[CH2]C(CO)OO + [H]", "enthalpy_of_homolysis_kcal_per_mol": 102.8}
{"bond": "C-O", "radicals_formed": "[CH2]C(C)OO + [OH]", "enthalpy_of_homolysis_kcal_per_mol": 96.1}
{"bond": "C-H", "radicals_formed": "CC([CH]O)OO + [H]", "enthalpy_of_homolysis_kcal_per_mol": 95.0}
{"bond": "O-H", "radicals_formed": "CC(CO)O[O] + [H]", "enthalpy_of_homolysis_kcal_per_mol": 85.4}
{"bond": "C-O", "radicals_formed": "C[CH]CO + [O]O", "enthalpy_of_homolysis_kcal_per_mol": 72.7}
{"bond": "O-O", "radicals_formed": "CC([O])CO + [OH]", "enthalpy_of_homolysis_kcal_per_mol": 44.6}